## Computed reaction energies (gas phase, 298.15 K, machine-learned potential, ±3 kJ/mol)

| reaction | type | reaction enthalpy (kJ/mol) |
| --- | --- | --- |
| CC(C)N1CCN(C(N)=O)CC1 + ClCl → CC(C)N1CCN(C(N)=O)C(Cl)C1 + Cl | chlorination of a saturated carbon | -128.9 |
| CC(C)N1CCN(C(N)=O)CC1 + C → CC + CCN1CCN(C(N)=O)CC1 | exchange of groups with methane | 14.8 |
| CC(C)N1CCN(C(N)=O)CC1 + ClCl → CC(C)(Cl)N1CCN(C(N)=O)CC1 + Cl | chlorination of a saturated carbon | -151.4 |
| CC(C)N1CCN(C(N)=O)CC1 + O → CC(C)N1CCN(C(=O)O)CC1 + N | hydrolysis of the C(=O)-N bond | -9.2 |
| CC(C)N1CCN(CN)CC1 + C → CC + CCN1CCN(CN)CC1 | exchange of groups with methane | 14.4 |
| CC(C)N1CCN(CN)CC1 + ClCl → CC(C)N1CCN(C(N)Cl)CC1 + Cl | chlorination of a saturated carbon | -155.6 |
| CC(C)N1CCN(CN)CC1 + ClCl → CC(C)N1CCN(CN)C(Cl)C1 + Cl | chlorination of a saturated carbon | -146.6 |
| CC(C)N1CCN(Cl)CC1 + ClCl → CC(C)N1CCN(Cl)C(Cl)C1 + Cl | chlorination of a saturated carbon | -130.9 |
| CC(C)N1CCN(Cl)CC1 + C → CC + CCN1CCN(Cl)CC1 | exchange of groups with methane | 14.6 |
| CC(C)N1CCN(Cl)CC1 + ClCl → CC(CCl)N1CCN(Cl)CC1 + Cl | chlorination of a saturated carbon | -116.5 |
| CC(C)N1CCN(N)CC1 + ClCl → CC(C)N1CCN(N)C(Cl)C1 + Cl | chlorination of a saturated carbon | -145.6 |
| CC(C)N1CCN(N)CC1 + ClCl → CC(C)(Cl)N1CCN(N)CC1 + Cl | chlorination of a saturated carbon | -142.8 |
| CC(C)N1CCN(N)CC1 + C → CC + CCN1CCN(N)CC1 | exchange of groups with methane | 14.4 |